## Enthalpies of isomers (computed, isolated molecules, 298.15 K, ±0.3 kcal/mol)

### C15H11NS

isomer: relative enthalpy (kcal/mol)
N#Cc1ccc(-c2cccc(/C=C/S)c2)cc1: 0.0
N#Cc1ccc(-c2cccc(/C=C\S)c2)cc1: 0.0

### C8H10N4

c1nnc2c(n1)N[C@@H]1CCC[C@H]21: 0.0
c1nnc2c(n1)N[C@@H]1CCC[C@@H]21: 14.8

### C11H11NO5

COc1ccc([C@@H]2COC(=O)[C@H]2[N+](=O)[O-])cc1: 0.0
COc1ccc([C@@H]2COC(=O)[C@@H]2[N+](=O)[O-])cc1: 0.4

### C11H20O2S

O[C@@H](C1CCCCC1)[C@H]1COCSC1: 0.0
O[C@@H](C1CCCCC1)[C@@H]1COCSC1: 4.8